Conformers, calculated (gas phase, atoms numbered as in the SMILES, hydrogens last, ±0.4 kJ/mol):

**O=S(=O)(N[C@H]1C[C@H]2C[C@H]2O1)[C@@H]1CCCN[C@H]2CCCC[C@@H]21**

conformer: shape | relative energy (kJ/mol)
- 1: O1-S2-N4-C5 -173°; S2-N4-C5-C6 163°; O1-S2-C11-C12 64° | 0.00
- 2: O1-S2-N4-C5 -44°; S2-N4-C5-C6 162°; O1-S2-C11-C12 -38°; N15 on C16 equatorial; C11 on C21 equatorial | 0.02
- 3: O1-S2-N4-C5 -172°; S2-N4-C5-C6 154°; O1-S2-C11-C12 172° | 0.19
- 4: O1-S2-N4-C5 -45°; S2-N4-C5-C6 161°; O1-S2-C11-C12 -44° | 4.33
- 5: O1-S2-N4-C5 -6°; S2-N4-C5-C6 158°; O1-S2-C11-C12 -60° | 10.02

**O=S(=O)(N[C@H]1C[C@H]2C[C@H]2O1)[C@@H]1CCCN[C@@H]2CCCC[C@@H]21**

- 1: O1-S2-N4-C5 12°; S2-N4-C5-C6 157°; O1-S2-C11-C12 178°; N15 on C16 axial; C11 on C21 equatorial | 0.00
- 2: O1-S2-N4-C5 8°; S2-N4-C5-C6 156°; O1-S2-C11-C12 67°; N15 on C16 axial; C11 on C21 equatorial | 2.78
- 3: O1-S2-N4-C5 5°; S2-N4-C5-C6 74°; O1-S2-C11-C12 -177° | 10.68

**CC#C[C@H]1NC(=O)[C@H]1CN**

- 1: C6-C8-C9-N10 36°; C8-C9-N10-H19 -61° | 0.00
- 2: C6-C8-C9-N10 175°; C8-C9-N10-H19 -73° | 1.38
- 3: C6-C8-C9-N10 -75°; C8-C9-N10-H19 59° | 1.58
- 4: C6-C8-C9-N10 -69°; C8-C9-N10-H19 53° | 1.91

**CS(=O)(=O)[C@H]1CC[C@@H]1O**

- 1: C1-S2-C5-C6 82°; C7-C8-O9-H19 -177° | 0.00
- 2: C1-S2-C5-C6 -168°; C7-C8-O9-H19 -43° | 3.20
- 3: C1-S2-C5-C6 -40°; C7-C8-O9-H19 -170° | 7.06
- 4: C1-S2-C5-C6 66°; C7-C8-O9-H19 -50° | 11.75